## Electron affinities of radicals (computed, gas phase, 298.15 K, machine-learned potential, ±2 kJ/mol)

| radical | anion | electron affinity (kJ/mol) |
| --- | --- | --- |
| [CH2]C(=O)Cc1ccc(F)cc1 | [CH2-]C(=O)Cc1ccc(F)cc1 | 207 |
| CC(=O)Cc1ccc([CH]C#N)cc1 | CC(=O)Cc1ccc([CH-]C#N)cc1 | 209 |
| [CH2]C(=O)Cc1ccc(Br)cc1 | [CH2-]C(=O)Cc1ccc(Br)cc1 | 214 |
| [CH2]C(=O)Cc1ccc(CC#N)cc1 | [CH2-]C(=O)Cc1ccc(CC#N)cc1 | 215 |
| CC(=O)[CH]c1ccc(Br)cc1 | CC(=O)[CH-]c1ccc(Br)cc1 | 222 |
| [CH2]C(=O)Cc1ccc(C(F)(F)F)cc1 | [CH2-]C(=O)Cc1ccc(C(F)(F)F)cc1 | 223 |
| CC(=O)[CH]c1ccc(CC#N)cc1 | CC(=O)[CH-]c1ccc(CC#N)cc1 | 224 |
| CC(=O)Nc1ccc(C(=O)O[O])cc1 | CC(=O)Nc1ccc(C(=O)O[O-])cc1 | 235 |
| [CH2]C(=O)Nc1ccc(C(=O)OO)cc1 | [CH2-]C(=O)Nc1ccc(C(=O)OO)cc1 | 235 |
| CC(=O)[CH]c1ccc(C(F)(F)F)cc1 | CC(=O)[CH-]c1ccc(C(F)(F)F)cc1 | 242 |
| CC(=O)[N]c1ccc(C(=O)OO)cc1 | CC(=O)[N-]c1ccc(C(=O)OO)cc1 | 317 |